Bonds broken and formed (computed, gas phase, 298.15 K, bond dissociation enthalpies in kJ/mol, ±2 kJ/mol):

NC(=O)c1ccc(CO)cc1 + N -> NC(=O)c1ccc(CO)cc1N + [H][H]
Broken: C-H in NC(=O)c1ccc(CO)cc1 481, N-H in N 449
Formed: C-N in NC(=O)c1ccc(CO)cc1N 460, H-H in [H][H] 435
ΔH = 930 - 895 = 35 kJ/mol